Computed conformers (isolated molecules, atoms numbered as in the SMILES, hydrogens last, ±0.004 eV)

O=C(Nc1cnnc2ccccc12)c1cccnc1

conformer: shape | ΔE (eV)
1: O1-C2-N3-C4 2°; C2-N3-C4-C5 11°; O1-C2-C14-C15 23° | 0.000
2: O1-C2-N3-C4 2°; C2-N3-C4-C5 10°; O1-C2-C14-C15 -151° | 0.042
3: O1-C2-N3-C4 7°; C2-N3-C4-C5 124°; O1-C2-C14-C15 -21° | 0.058
4: O1-C2-N3-C4 7°; C2-N3-C4-C5 124°; O1-C2-C14-C15 156° | 0.091

O=C(Nc1cnnc2ccncc12)c1snnc1Cl

1: O1-C2-N3-C4 0°; C2-N3-C4-C5 1°; O1-C2-C14-S15 1° | 0.000
2: O1-C2-N3-C4 9°; C2-N3-C4-C5 127°; O1-C2-C14-S15 4° | 0.096
3: O1-C2-N3-C4 -1°; C2-N3-C4-C5 1°; O1-C2-C14-S15 179° | 0.216

O=C(Nc1cnncn1)N1C[C@@H](Br)CC[C@@H](Nc2nnns2)C1

1: O1-C2-N3-C4 1°; C2-N3-C4-C5 -1°; O1-C2-N10-C11 171°; C15-C16-N17-C18 64°; C16-N17-C18-N19 -3° | 0.000
2: O1-C2-N3-C4 -5°; C2-N3-C4-C5 -16°; O1-C2-N10-C11 -15°; C15-C16-N17-C18 -164°; C16-N17-C18-N19 -10°; hydrogen bond N3-H···N19 2.15 Å | 0.001
3: O1-C2-N3-C4 5°; C2-N3-C4-C5 6°; O1-C2-N10-C11 -156°; C15-C16-N17-C18 -159°; C16-N17-C18-N19 14°; hydrogen bond N17-H···O1 2.23 Å | 0.017
4: O1-C2-N3-C4 -3°; C2-N3-C4-C5 -19°; O1-C2-N10-C11 157°; C15-C16-N17-C18 -155°; C16-N17-C18-N19 17° | 0.074
5: O1-C2-N3-C4 -2°; C2-N3-C4-C5 -4°; O1-C2-N10-C11 3°; C15-C16-N17-C18 -161°; C16-N17-C18-N19 5° | 0.082

O=C(Nc1cnncn1)c1cnccn1

1: O1-C2-N3-C4 0°; C2-N3-C4-C5 0°; O1-C2-C10-C11 1° | 0.000
2: O1-C2-N3-C4 1°; C2-N3-C4-C5 180°; O1-C2-C10-C11 0°; hydrogen bond N3-H···N15 2.11 Å | 0.264